# Calculated tautomeric equilibria (gas phase, 298.15 K, machine-learned potential, ±2 kJ/mol)

| tautomer A | tautomer B | ΔH (A to B) (kJ/mol) | ΔG (A to B) (kJ/mol) | B at equilibrium (%) |
| --- | --- | --- | --- | --- |
| NCC(O)Cc1nn[nH]n1 | NCC(O)Cc1nnn[nH]1 | -12 | -12 | >99 |
| O=C1C=CCC(C2CC2)C1 | OC1=CC(C2CC2)CC=C1 | 52 | 53 | <1 |
| O=C1C=CCC(C2CC2)C1 | OC1=CC(C2CC2)C=CC1 | 49 | 48 | <1 |
| O=C1C=CCC(C2CC2)C1 | O=C1CC=CC(C2CC2)C1 | 14 | 13 | <1 |
| O=C1C=CCC(C2CC2)C1 | OC1=CC=CC(C2CC2)C1 | 46 | 46 | <1 |
| COCOC(=O)C(O)C(C)=O | COCOC(O)=C(O)C(C)=O | 48 | 53 | <1 |
| COCOC(=O)C(O)C(C)=O | COCOC(O)C(=O)C(C)=O | 61 | 64 | <1 |
| COCOC(=O)C(O)C(C)=O | COCOC(=O)C(=O)C(C)O | 27 | 25 | <1 |
| COCOC(=O)C(O)C(C)=O | COCOC(=O)C(O)=C(C)O | 6 | 6 | 9 |
| COC(=O)C(N)c1ccccc1 | COC(O)C(=N)c1ccccc1 | 73 | 75 | <1 |
| COC(=O)C(N)c1ccccc1 | COC(O)=C(N)c1ccccc1 | 95 | 94 | <1 |
| CS(=O)(=O)C(CN)NC(=O)c1ccccc1 | CS(=O)(=O)C(CN)N=C(O)c1ccccc1 | 47 | 49 | <1 |
| C#CCC(=O)C=CCC | C#CC=C(O)CC=CC | 15 | 16 | <1 |
| C#CCC(=O)C=CCC | C#CCC(=O)CC=CC | 5 | 4 | 18 |
| C#CCC(=O)C=CCC | C#CCC(O)=CC=CC | 28 | 29 | <1 |
| C#CCC(=O)C=CCC | C#CC=C(O)C=CCC | 4 | 6 | 9 |
| N#CC1CC(Cc2ccccc2)C(=O)O1 | N#CC1CC(Cc2ccccc2)=C(O)O1 | 96 | 94 | <1 |
| C=CN(C)N(CC)c1c[nH]nc1C(=O)OC | C=CN(C)N(CC)c1cn[nH]c1C(=O)OC | -13 | -13 | >99 |
| C=CN(C)N(CC)c1c[nH]nc1C(=O)OC | C=CN(C)N(CC)C1=CN=NC1=C(O)OC | 106 | 110 | <1 |
| C=CN(C)N(CC)c1c[nH]nc1C(=O)OC | C=CN(C)N(CC)C1=CN=NC1C(=O)OC | 85 | 83 | <1 |